Conformers, calculated (gas phase, atoms numbered as in the SMILES, hydrogens last, machine-learned potential, ±0.4 kJ/mol)

NN[C@H]1NCS[C@H]2COCC[C@@H]12:

| conformer | shape | energy above the lowest (kJ/mol) |
| --- | --- | --- |
| 1 | H13-N1-N2-C3 143°; N1-N2-C3-N4 58°; N2 on C3 equatorial; C8 on C7 equatorial; C11 on C12 axial; S6 on C7 axial; C3 on C12 equatorial | 0.0 |
| 2 | H13-N1-N2-C3 35°; N1-N2-C3-N4 66°; N2 on C3 axial; C8 on C7 axial; C11 on C12 equatorial; S6 on C7 equatorial; C3 on C12 axial | 5.3 |
| 3 | H13-N1-N2-C3 -35°; N1-N2-C3-N4 70°; N2 on C3 equatorial; C8 on C7 equatorial; C11 on C12 axial; S6 on C7 axial; C3 on C12 equatorial | 8.0 |
| 4 | H13-N1-N2-C3 -161°; N1-N2-C3-N4 -49° | 18.6 |

NN[C@H]1NCS[C@@H]2COCC[C@H]12:

| conformer | shape | energy above the lowest (kJ/mol) |
| --- | --- | --- |
| 1 | H13-N1-N2-C3 -74°; N1-N2-C3-N4 61° | 0.0 |
| 2 | H13-N1-N2-C3 146°; N1-N2-C3-N4 53° | 11.1 |
| 3 | H13-N1-N2-C3 91°; N1-N2-C3-N4 -55° | 11.4 |
| 4 | H13-N1-N2-C3 -154°; N1-N2-C3-N4 65° | 14.1 |
| 5 | H13-N1-N2-C3 -78°; N1-N2-C3-N4 71° | 15.9 |

NN[C@H]1NCS[C@@H]2COCC[C@@H]12:

| conformer | shape | energy above the lowest (kJ/mol) |
| --- | --- | --- |
| 1 | H13-N1-N2-C3 91°; N1-N2-C3-N4 51°; hydrogen bond N1-H···N4 2.27 Å | 0.0 |
| 2 | H13-N1-N2-C3 -79°; N1-N2-C3-N4 68° | 2.1 |
| 3 | H13-N1-N2-C3 -148°; N1-N2-C3-N4 67°; hydrogen bond N1-H···N4 2.26 Å | 7.6 |
| 4 | H13-N1-N2-C3 -152°; N1-N2-C3-N4 -70° | 17.2 |
| 5 | H13-N1-N2-C3 89°; N1-N2-C3-N4 153° | 19.2 |

NN[C@H]1NCSC[C@@H]1CO:

| conformer | shape | energy above the lowest (kJ/mol) |
| --- | --- | --- |
| 1 | H11-N1-N2-C3 -77°; N1-N2-C3-N4 -58°; C7-C8-C9-O10 170°; C8-C9-O10-H23 61°; N2 on C3 equatorial; C9 on C8 equatorial | 0.0 |
| 2 | H11-N1-N2-C3 34°; N1-N2-C3-N4 67°; C7-C8-C9-O10 -74°; C8-C9-O10-H23 55°; N2 on C3 axial; C9 on C8 axial | 4.0 |
| 3 | H11-N1-N2-C3 91°; N1-N2-C3-N4 -59°; C7-C8-C9-O10 54°; C8-C9-O10-H23 174°; N2 on C3 equatorial; C9 on C8 equatorial | 7.8 |
| 4 | H11-N1-N2-C3 -77°; N1-N2-C3-N4 68°; C7-C8-C9-O10 -71°; C8-C9-O10-H23 176°; N2 on C3 equatorial; C9 on C8 equatorial | 9.2 |
| 5 | H11-N1-N2-C3 -157°; N1-N2-C3-N4 71°; C7-C8-C9-O10 170°; C8-C9-O10-H23 -61°; N2 on C3 equatorial; C9 on C8 equatorial; hydrogen bond N2-H···O10 2.08 Å | 13.5 |

NN[C@H]1Nc2c(F)nc3c(c2CC[C@H]1C(N)=O)CCC3:

| conformer | shape | energy above the lowest (kJ/mol) |
| --- | --- | --- |
| 1 | H21-N1-N2-C3 -145°; N1-N2-C3-N4 68°; C13-C14-C15-N16 -102°; C14-C15-N16-H31 -4°; hydrogen bond N2-H···O17 2.05 Å | 0.0 |
| 2 | H21-N1-N2-C3 -155°; N1-N2-C3-N4 73°; C13-C14-C15-N16 59°; C14-C15-N16-H31 22° | 4.4 |
| 3 | H21-N1-N2-C3 86°; N1-N2-C3-N4 161°; C13-C14-C15-N16 -161°; C14-C15-N16-H31 174° | 15.7 |

NN[C@H]1Nc2cccnc2[C@]1(NC[C@H]1CCCNC1)B(O)O:

| conformer | shape | energy above the lowest (kJ/mol) |
| --- | --- | --- |
| 1 | H23-N1-N2-C3 153°; N1-N2-C3-N4 151°; C10-C11-N12-C13 -172°; C11-N12-C13-C14 155°; N12-C13-C14-C15 -164°; C13 on C14 axial; hydrogen bond O22-H···N18 1.85 Å | 0.0 |
| 2 | H23-N1-N2-C3 -97°; N1-N2-C3-N4 57°; C10-C11-N12-C13 178°; C11-N12-C13-C14 174°; N12-C13-C14-C15 177°; C13 on C14 axial | 0.3 |
| 3 | H23-N1-N2-C3 150°; N1-N2-C3-N4 63°; C10-C11-N12-C13 -66°; C11-N12-C13-C14 175°; N12-C13-C14-C15 169°; hydrogen bond O22-H···N9 1.96 Å | 11.3 |
| 4 | H23-N1-N2-C3 143°; N1-N2-C3-N4 54°; C10-C11-N12-C13 166°; C11-N12-C13-C14 179°; N12-C13-C14-C15 57°; hydrogen bond O22-H···N12 2.17 Å | 16.7 |
| 5 | H23-N1-N2-C3 -75°; N1-N2-C3-N4 -171°; C10-C11-N12-C13 -61°; C11-N12-C13-C14 -170°; N12-C13-C14-C15 180°; C13 on C14 axial | 21.0 |